## Geometry, calculated (gas phase, Å, at the energy minimum)

13
C2H6F2OSSi
O -0.6571 0.0249 1.2413
H 1.5978 0.7687 1.9958
F 2.8382 0.3874 -0.8147
Si 0.7350 0.7587 0.8105
H 1.7945 -1.2630 -0.4178
F 0.8987 -0.0864 -1.7500
H 0.4929 2.1048 0.2610
C 1.6223 -0.1986 -0.5816
C -1.7965 -0.1031 0.4186
H -1.8556 0.7073 -0.3077
S -1.8993 -1.6832 -0.4494
H -2.6717 -0.0680 1.0614
H -1.0992 -1.3495 -1.4673
SMILES: FC(F)[SiH2]OCS

22
C8H10F2OSi
C -0.0769 0.5262 -2.6043
H 2.3455 0.0347 -0.2826
C -0.7252 1.4455 -0.4749
C -1.0059 1.1941 -1.8155
C 1.1353 0.1155 -2.0538
H 1.7505 1.6237 1.7139
H 1.8578 -0.4057 -2.6651
H -1.4516 1.9582 0.1428
H -0.3730 -2.0366 3.2491
H -1.8362 -0.3672 2.2226
C -0.5588 -2.0727 0.5295
H 0.0248 1.9060 1.9823
Si -0.5391 -1.0721 2.1568
H -0.7668 -1.5225 -0.3893
F 0.6309 -2.7288 0.3512
C 0.7540 1.2174 1.5494
O 0.7106 -0.0249 2.2506
H -1.9467 1.5157 -2.2390
F -1.5318 -3.0381 0.6552
C 1.4133 0.3701 -0.7179
C 0.4828 1.0345 0.0831
H -0.2936 0.3270 -3.6441
SMILES: FC(F)[SiH2]OCc1ccccc1

19
C5H11FOSi
H 1.9365 2.7581 0.7513
C -1.1667 -1.0522 0.1574
H 2.1085 0.7699 2.1050
C 1.9374 1.7866 0.2569
H 0.9552 -2.7488 -0.2731
H -2.6308 0.6140 0.3521
H -1.8886 -1.3141 -1.9464
H -3.1585 -1.6039 -0.6760
H -1.3501 0.9019 -0.9104
C -1.9034 0.1857 -0.3208
O 1.6515 -0.5786 0.6600
C -2.2219 -1.1347 -0.9341
H 2.9265 1.5679 -0.1417
C 1.4917 0.7103 1.2067
F 1.0573 1.8564 -0.8176
H 0.7084 -0.8499 -1.7377
H -1.4860 -1.4326 1.1199
Si 0.5817 -1.3255 -0.3435
H 0.4514 0.8895 1.4918
SMILES: FCCO[SiH2]C1CC1